Conformers of COC(=O)c1ccc(C=O)cc1 (calculated, isolated molecules, atoms numbered as in the SMILES, hydrogens last, ±0.4 kJ/mol)

{"conformer": "1", "shape": "C1-O2-C3-O4 0°; O2-C3-C5-C6 0°; C7-C8-C9-O10 0°", "delta_e_kj_per_mol": 0.00}
{"conformer": "2", "shape": "C1-O2-C3-O4 0°; O2-C3-C5-C6 179°; C7-C8-C9-O10 0°", "delta_e_kj_per_mol": 0.35}